Proton affinities of COC(=O)C(C)CS (computed, isolated molecules, 298.15 K, machine-learned potential, ±0.5 kcal/mol):

ion formed: atom, proton affinity (kcal/mol)
COC(=[OH+])C(C)CS: O, 204.9
C[OH+]C(=O)C(C)CS: O, 190.1